Calculated positions (Å), a relaxed molecule. Atoms in the order of the SMILES, hydrogens last

CP(C)CC(=O)N=[N+]=[N-]

atom x y z
C1 2.14 -0.06 0.37
P2 1.14 -0.21 -1.16
C3 0.27 1.41 -1.10
C4 -0.20 -1.37 -0.57
C5 -0.99 -0.85 0.58
O6 -0.64 -0.86 1.73
N7 -2.21 -0.25 0.14
N8 -2.85 0.24 1.09
N9 -3.49 0.71 1.89
H10 2.88 0.71 0.22
H11 1.53 0.18 1.25
H12 2.66 -1.00 0.56
H13 0.97 2.18 -1.40
H14 -0.11 1.65 -0.11
H15 -0.56 1.41 -1.81
H16 0.31 -2.29 -0.26
H17 -0.85 -1.59 -1.42

Double bonds: C5=O6, N7=N8, N8=N9